## Isomers (computed, isolated molecules, 298.15 K)

### C18H24N5P (±1.4 kJ/mol)

| isomer | relative enthalpy (kJ/mol) |
| --- | --- |
| CP(C)[C@H](Nc1ncnc2c[nH]cc12)[C@H]1CC[C@@H]2[C@@H]1CC[C@H]2C#N | 26 |
| CP(C)[C@H](Nc1ncnc2c[nH]cc12)[C@H]1CC[C@@H]2[C@H]1CC[C@@H]2C#N | 0 |
| CP(C)[C@H](Nc1ncnc2c[nH]cc12)[C@H]1CC[C@@H]2[C@@H]1CC[C@@H]2C#N | 26 |
| CP(C)[C@H](Nc1ncnc2c[nH]cc12)[C@@H]1CC[C@H]2[C@H]1CC[C@H]2C#N | 21 |

### C15H20N4S (±1.3 kJ/mol)

| isomer | relative enthalpy (kJ/mol) |
| --- | --- |
| C(#C[C@H]1CC[C@H]2NCN[C@H]2N1)[C@H]1CCc2scnc2C1 | 9 |
| C(#C[C@H]1CC[C@H]2NCN[C@H]2N1)[C@@H]1CCc2scnc2C1 | 0 |
| C(#C[C@H]1CC[C@H]2NCN[C@@H]2N1)[C@@H]1CCc2scnc2C1 | 36 |
| C(#C[C@H]1CC[C@H]2NCN[C@@H]2N1)[C@H]1CCc2scnc2C1 | 14 |

### C6H9BrF3N (±0.9 kJ/mol)

| isomer | relative enthalpy (kJ/mol) |
| --- | --- |
| C[C@H](Br)[C@@H]1C[C@@H](C(F)(F)F)N1 | 3 |
| C[C@H](Br)[C@H]1C[C@H](C(F)(F)F)N1 | 1 |
| C[C@H](Br)[C@@H]1C[C@H](C(F)(F)F)N1 | 2 |
| C[C@H](Br)[C@H]1C[C@@H](C(F)(F)F)N1 | 0 |

### C8H16N2O2 (±0.9 kJ/mol)

| isomer | relative enthalpy (kJ/mol) |
| --- | --- |
| CC(=O)N[C@H]1CO[C@@H](N(C)C)C1 | 0 |
| CC(=O)N[C@H]1CO[C@H](N(C)C)C1 | 4 |

### C4HF4NOS (±2 kJ/mol)

| isomer | relative enthalpy (kJ/mol) |
| --- | --- |
| Fc1csnc1OC(F)(F)F | 18 |
| Fc1nc(OC(F)(F)F)cs1 | 0 |

### C12H18 (±2 kJ/mol)

| isomer | relative enthalpy (kJ/mol) |
| --- | --- |
| CCCCc1cccc(CC)c1 | 6 |
| Cc1cccc(CCC(C)C)c1 | 0 |
| CCCc1cccc(C(C)C)c1 | 2 |

### C12H9N (±1 kJ/mol)

| isomer | relative enthalpy (kJ/mol) |
| --- | --- |
| C#C/C=C/Cc1ccc(C#N)cc1 | 3 |
| C#C/C=C\Cc1ccc(C#N)cc1 | 0 |

### C17H23N3O2S (±1.4 kJ/mol)

| isomer | relative enthalpy (kJ/mol) |
| --- | --- |
| C[C@H](c1cncc2c1C[C@@H]1CCS[C@H]21)[C@H]1CCN[C@@H]([N+](=O)[O-])C1 | 0 |
| C[C@H](c1cncc2c1C[C@H]1CCS[C@H]21)[C@H]1CCN[C@H]([N+](=O)[O-])C1 | 45 |
| C[C@H](c1cncc2c1C[C@H]1CCS[C@H]21)[C@@H]1CCN[C@H]([N+](=O)[O-])C1 | 41 |